**Reaction energies, computed (isolated molecules, 298.15 K, ±0.9 kcal/mol)**

reaction: ΔH (kcal/mol); Gibbs energy of reaction (kcal/mol)
- Cc1ccc2c(Cl)nc(N(C)CCl)nc2c1 + ClCl → Cc1cc(Cl)c2c(Cl)nc(N(C)CCl)nc2c1 + Cl: -22.0; -21.3
- Cc1ccc2c(Cl)nc(N(C)CCl)nc2c1 + ClCl → Cc1ccc2c(Cl)nc(N(CCl)CCl)nc2c1 + Cl: -28.9; -28.2
- Cc1ccc2c(Cl)nc(N(C)CCl)nc2c1 + ClCl → CN(CCl)c1nc(Cl)c2ccc(CCl)cc2n1 + Cl: -26.2; -25.2
- Cc1ccc2c(Cl)nc(N(C)CCl)nc2c1 + O → Cc1ccc2c(Cl)nc(N(C)CO)nc2c1 + Cl: 2.6; 2.8
- Cc1ccc2c(c1)C([Si](C)(C)COCCCCO)C2 → Cc1ccc2c(c1)C([Si](C)(C)COCCCC=O)C2 + [H][H]: 19.3; 9.3
- Cc1ccc2c(c1)C([Si](C)(C)COCCCCO)C2 + C → CCCCO + COC[Si](C)(C)C1Cc2ccc(C)cc21: 9.1; 4.7
- Cc1ccc2c(c1)C([Si](C)(C)COCCCCO)C2 + ClCl → Cc1ccc2c(c1)C([Si](C)(C)COCCCC(O)Cl)C2 + Cl: -36.2; -34.3
- Cc1ccc2c(c1)C([Si](C)(C)COCCCCO)C2 + ClCl → Cc1ccc2c(c1)C([Si](C)(CCl)COCCCCO)C2 + Cl: -26.0; -25.2
- Cc1ccc2c(c1)CN(C(F)F)CC2 + O[N+](=O)[O-] → Cc1cc2c(c([N+](=O)[O-])c1)CCN(C(F)F)C2 + O: -28.8; -27.3
- Cc1ccc2c(c1)CN(C(F)F)CC2 + O[N+](=O)[O-] → Cc1cc2c(cc1[N+](=O)[O-])CCN(C(F)F)C2 + O: -29.0; -26.8
- Cc1ccc2c(c1)CN(C(F)F)CC2 + ClCl → Cc1ccc2c(c1)CN(C(F)F)C(Cl)C2 + Cl: -32.3; -31.6
- Cc1ccc2c(c1)CN(C(F)F)CC2 + ClCl → Cc1cc(Cl)c2c(c1)CN(C(F)F)CC2 + Cl: -30.2; -29.7